Conformers, calculated (gas phase, atoms numbered as in the SMILES, hydrogens last, machine-learned potential, ±0.1 kcal/mol):

COC/C=N\O

| conformer | shape | energy above the lowest (kcal/mol) |
| --- | --- | --- |
| 1 | C1-O2-C3-C4 180°; O2-C3-C4-N5 180°; C4-N5-O6-H13 -180° | 0.00 |
| 2 | C1-O2-C3-C4 75°; O2-C3-C4-N5 -170°; C4-N5-O6-H13 179° | 0.82 |
| 3 | C1-O2-C3-C4 -78°; O2-C3-C4-N5 177°; C4-N5-O6-H13 -179° | 0.86 |
| 4 | C1-O2-C3-C4 -67°; O2-C3-C4-N5 -39°; C4-N5-O6-H13 10°; hydrogen bond O6-H···O2 1.83 Å | 3.98 |

COc1ccc(/C=N/O)cc1

| conformer | shape | energy above the lowest (kcal/mol) |
| --- | --- | --- |
| 1 | C1-O2-C3-C4 -180°; C5-C6-C7-N8 0°; C7-N8-O9-H18 -180° | 0.00 |
| 2 | C1-O2-C3-C4 -1°; C5-C6-C7-N8 0°; C7-N8-O9-H18 180° | 0.19 |